**Geometry, computed (gas phase, Å, at the energy minimum)**

COC(=O)[C@@](O)(C#N)CC1CC1, C8H11NO3

Rotational constants (GHz): 1.110, 0.833, 0.637

23
COC(=O)[C@@](O)(C#N)CC1CC1
H -0.3288 1.7899 2.0113
H 0.1741 3.7085 0.4530
H -1.6557 -1.4361 2.0395
H 1.1280 1.0446 -2.0124
H -0.9241 2.9664 -0.7948
H 2.4991 -1.1400 0.3084
C -0.5505 1.6658 0.9627
O 0.8430 -1.6977 1.3189
H -0.5092 0.5850 -1.5414
O -1.0120 -1.4735 0.0669
C 0.2835 -1.3610 0.3069
N 0.7083 -2.2856 -2.9799
H -1.4367 -3.0546 1.3432
C 1.0481 -0.7405 -0.8698
C 0.5203 0.6651 -1.1900
O 2.4044 -0.6714 -0.5326
C -1.7745 -2.0417 1.1453
H -1.4279 1.0744 0.7453
C 0.8640 -1.6165 -2.0502
C -0.2490 2.8093 0.0338
H 1.5924 1.6680 0.4307
H -2.8022 -2.0359 0.8043
C 0.6052 1.5773 0.0010

CP(C)[C@@H]1CCC=C1[C@@H]1CO1, C9H15OP

Rotational constants (GHz): 1.499, 0.662, 0.563

26
CP(C)[C@@H]1CCC=C1[C@@H]1CO1
H -1.3194 2.8626 -2.4264
H -1.9997 0.9465 0.7393
H 1.1156 -3.6864 0.0766
C 1.8001 -3.1156 -0.5380
P 0.0801 1.2099 -1.3524
O 2.7149 -2.2966 0.1907
H 1.2815 1.9865 0.6061
H -0.3975 2.5693 0.6560
H -0.3171 0.8503 2.4597
C -1.5149 1.9131 -1.9291
H 1.3669 -1.2801 2.2311
H 2.2244 -3.6221 -1.3956
H -1.9676 1.2420 -2.6584
H -1.0113 -0.8968 -1.1503
C -0.5342 -0.2645 -0.3944
H 2.0141 -1.1252 -1.4288
H -1.1294 -0.6464 2.8703
H 0.7837 3.3266 -0.4252
C 1.6743 -1.6526 -0.5437
H -2.2211 2.0839 -1.1157
C 0.6294 -0.9785 0.2518
H -2.2431 -0.7871 0.8162
C 0.5978 -0.8842 1.5838
C -1.4801 -0.0087 0.8009
C 0.4601 2.3813 0.0091
C -0.6074 -0.1271 2.0662

C=C[C@@H](O)S/C=C/CC#N, C7H9NOS

Rotational constants (GHz): 1.913, 0.530, 0.466

19
C=C[C@@H](O)S/C=C/CC#N
H 0.7073 -2.8792 0.3740
H 1.1333 -0.8639 2.9663
H -2.0919 -1.6444 0.6090
H 1.4574 3.0006 -1.7512
C 0.2051 0.8987 0.2716
H 1.6198 1.2537 -1.8740
C 0.1107 2.0948 -3.0456
H 0.9796 0.1539 0.1280
H -0.7692 2.6172 -0.4520
C -1.0545 -1.8353 0.8506
H -0.7647 -3.2114 -0.7039
S -0.7192 0.7416 1.7486
C -0.3274 -2.6877 0.1328
C -0.5283 -1.0620 2.0137
H -1.1575 -1.2363 2.8920
O 0.8058 -1.4221 2.2567
N -0.5248 2.1240 -4.0106
C 0.8968 2.0659 -1.8080
C 0.0216 1.8919 -0.5980